**Conformers, calculated (gas phase, atoms numbered as in the SMILES, hydrogens last, from a machine-learned potential, ±0.4 kJ/mol)**

COC(=O)c1cocc1S:

| conformer | shape | energy above the lowest (kJ/mol) |
| --- | --- | --- |
| 1 | C1-O2-C3-O4 0°; O2-C3-C5-C6 0°; C8-C9-S10-H16 180° | 0.00 |
| 2 | C1-O2-C3-O4 0°; O2-C3-C5-C6 0°; C8-C9-S10-H16 1° | 7.15 |
| 3 | C1-O2-C3-O4 0°; O2-C3-C5-C6 180°; C8-C9-S10-H16 -179° | 8.53 |
| 4 | C1-O2-C3-O4 0°; O2-C3-C5-C6 -180°; C8-C9-S10-H16 0° | 8.55 |

COC(=O)c1cocc1S(C)(=O)=O:

| conformer | shape | energy above the lowest (kJ/mol) |
| --- | --- | --- |
| 1 | C1-O2-C3-O4 0°; O2-C3-C5-C6 -19°; C8-C9-S10-C11 -119° | 0.00 |
| 2 | C1-O2-C3-O4 -5°; O2-C3-C5-C6 163°; C8-C9-S10-C11 -114° | 3.77 |
| 3 | C1-O2-C3-O4 -6°; O2-C3-C5-C6 164°; C8-C9-S10-C11 -113° | 7.64 |
| 4 | C1-O2-C3-O4 0°; O2-C3-C5-C6 180°; C8-C9-S10-C11 0° | 20.15 |

COc1cocc1C#N:

| conformer | shape | energy above the lowest (kJ/mol) |
| --- | --- | --- |
| 1 | C1-O2-C3-C4 -1° | 0.00 |
| 2 | C1-O2-C3-C4 -180° | 9.07 |

COc1cocc1C(=O)O:

| conformer | shape | energy above the lowest (kJ/mol) |
| --- | --- | --- |
| 1 | C1-O2-C3-C4 -1°; C6-C7-C8-O9 0°; C7-C8-O10-H16 0° | 0.00 |
| 2 | C1-O2-C3-C4 -1°; C6-C7-C8-O9 0°; C7-C8-O10-H16 -180° | 0.81 |
| 3 | C1-O2-C3-C4 0°; C6-C7-C8-O9 -179°; C7-C8-O10-H16 180° | 1.13 |
| 4 | C1-O2-C3-C4 -115°; C6-C7-C8-O9 179°; C7-C8-O10-H16 -180° | 5.59 |

COc1cocc1C(C)C:

| conformer | shape | energy above the lowest (kJ/mol) |
| --- | --- | --- |
| 1 | C1-O2-C3-C4 -1°; C6-C7-C8-C9 -113° | 0.00 |
| 2 | C1-O2-C3-C4 0°; C6-C7-C8-C9 118° | 1.07 |
| 3 | C1-O2-C3-C4 -104°; C6-C7-C8-C9 74° | 16.59 |

COc1cocc1C=O:

| conformer | shape | energy above the lowest (kJ/mol) |
| --- | --- | --- |
| 1 | C1-O2-C3-C4 0°; C6-C7-C8-O9 0° | 0.00 |
| 2 | C1-O2-C3-C4 0°; C6-C7-C8-O9 179° | 4.54 |
| 3 | C1-O2-C3-C4 -121°; C6-C7-C8-O9 -179° | 7.63 |
| 4 | C1-O2-C3-C4 179°; C6-C7-C8-O9 -179° | 15.58 |